Bond dissociation enthalpy by substituent, computed (isolated molecules, 298.15 K, ±1.8 kJ/mol)

substituent,molecule,product,bond dissociation enthalpy (kJ/mol)
methyl,CC#CCC(C)OC(C)=O,[CH2]C(=O)OC(C)CC#CC + [H],412.0
H,CC#CCCOC(C)=O,[CH2]C(=O)OCCC#CC + [H],412.1
hydroxy,CC#CCC(O)OC(C)=O,[CH2]C(=O)OC(O)CC#CC + [H],412.3
acetyl,CC#CCC(OC(C)=O)C(C)=O,[CH2]C(=O)OC(CC#CC)C(C)=O + [H],413.0
methoxy,CC#CCC(OC)OC(C)=O,[CH2]C(=O)OC(CC#CC)OC + [H],417.4

substituent,molecule,product,bond dissociation enthalpy (kJ/mol)
ethynyl,C#CCSCC=O,C#C[CH]SCC=O + [H],351.2
cyano,N#CCSCC=O,N#C[CH]SCC=O + [H],361.9
nitro,O=CCSC[N+](=O)[O-],O=CCS[CH][N+](=O)[O-] + [H],381.7
cyclopropyl,O=CCSCC1CC1,O=CCS[CH]C1CC1 + [H],392.7
bromo,O=CCSCBr,O=CCS[CH]Br + [H],394.5

substituent,molecule,product,bond dissociation enthalpy (kJ/mol)
vinyl,C=CCC(=O)OCO,[CH2]C=C + O=[C]OCO,332.2
methylthio,CSCC(=O)OCO,[CH2]SC + O=[C]OCO,358.8
amino,NCC(=O)OCO,[CH2]N + O=[C]OCO,366.8
hydroxy,O=C(CO)OCO,O=[C]OCO + [CH2]O,382.8
hydroxymethyl,O=C(CCO)OCO,O=[C]OCO + [CH2]CO,396.4